## Computed bonds broken and formed (isolated molecules, 298.15 K, bond dissociation enthalpies in kcal/mol, ±0.6 kcal/mol)

N#Cc1ccc(C2CC(=O)OC2=O)cc1 + chlorine, ClCl → O=C1CC(Cl)C(=O)O1 + N#Cc1ccc(Cl)cc1: ΔH -16.7 kcal/mol
  broken: C-C in N#Cc1ccc(C2CC(=O)OC2=O)cc1 94.8, Cl-Cl in chlorine, ClCl 57.8
  formed: C-Cl in O=C1CC(Cl)C(=O)O1 72.7, C-Cl in N#Cc1ccc(Cl)cc1 96.6

C=CC(=O)OC + hydrogen peroxide, OO → water, O + COC(=O)C=CO: ΔH -76.0 kcal/mol
  broken: H-C in C=CC(=O)OC 112.3, O-O in hydrogen peroxide, OO 50.1
  formed: H-O in water, O 118.6, C-O in COC(=O)C=CO 119.8

COc1cc(C(F)(F)F)[nH]n1 + chloromethane, CCl → CC(F)(F)F + COc1cc(Cl)[nH]n1: ΔH -5.4 kcal/mol
  broken: C-C in COc1cc(C(F)(F)F)[nH]n1 114.4, C-Cl in chloromethane, CCl 83.6
  formed: C-C in CC(F)(F)F 102.9, C-Cl in COc1cc(Cl)[nH]n1 100.5